**Acidities, computed (gas phase, 298.15 K, ±0.5 kcal/mol)**

O=C(CCO)NCF

ion formed: atom | deprotonation enthalpy (kcal/mol)
O=C(CCO)[N-]CF: N | 344.0
O=C([CH-]CO)NCF: C | 361.0

O=C(CCO)NCO

O=C(CCO)[N-]CO: N | 343.4
O=C(CCO)NC[O-]: O | 348.1
O=C([CH-]CO)NCO: C | 359.2